## Bonds broken and formed, calculated (gas phase, 298.15 K, bond dissociation enthalpies in kcal/mol, machine-learned potential, ±0.5 kcal/mol)

O=Cc1nc(O)c[nH]1 + OO -> O=C(O)c1nc(O)c[nH]1 + O: ΔH -85.8 kcal/mol
  broken: C-H in O=Cc1nc(O)c[nH]1 94.1, O-O in OO 50.1
  formed: C-O in O=C(O)c1nc(O)c[nH]1 111.4, H-O in O 118.6

O=Cc1ncc[nH]1 + O -> O=CO + c1c[nH]cn1: ΔH -1.5 kcal/mol
  broken: C-C in O=Cc1ncc[nH]1 105.9, O-H in O 118.6
  formed: C-O in O=CO 109.2, C-H in c1c[nH]cn1 116.8

OCc1nc(S)c[nH]1 + C -> CS + OCc1ncc[nH]1: ΔH 5.2 kcal/mol
  broken: S-C in OCc1nc(S)c[nH]1 92.5, C-H in C 104.7
  formed: S-C in CS 74.4, C-H in OCc1ncc[nH]1 117.6